**Enthalpies of isomers (calculated, isolated molecules, 298.15 K)**

**C8H15NOS (±0.5 kcal/mol)**

isomer: ΔH relative to the lowest isomer listed (kcal/mol)
- ON[C@@H]1CS[C@@H]2CCCC[C@@H]12: 44.8
- C1C[C@@H]2CNCS[C@H]2CCO1: 30.9
- C1CC[C@@H]2NCO[C@H]2CSC1: 28.9
- CS[C@@]12COCC[C@@H]1CCN2: 27.2
- CC(=O)N[C@@H]1CCCCCS1: 5.8
- CCC(=O)N[C@@H]1CCCSC1: 0.0

**C13H24BrN (±0.2 kcal/mol)**

- C[C@@H]1C[C@H](N)C[C@@H](/C=C\C(C)(C)C)[C@H]1Br: 5.8
- C[C@@H]1C[C@@H](N)C[C@H](/C=C\C(C)(C)C)[C@H]1Br: 4.7
- C[C@@H]1C[C@H](N)C[C@H](/C=C/C(C)(C)C)[C@@H]1Br: 0.2
- C[C@@H]1C[C@H](N)C[C@H](/C=C/C(C)(C)C)[C@H]1Br: 0.0

**C6H10O3S (±0.2 kcal/mol)**

- CO/C=C\C=C/S(C)(=O)=O: 3.7
- CO/C=C\C=C\S(C)(=O)=O: 2.0
- CO/C=C/C=C\S(C)(=O)=O: 1.3
- CO/C=C/C=C/S(C)(=O)=O: 0.0

**C17H21BN2O4 (±1 kcal/mol)**

- CC[C@@H]1C[C@](C#Cn2cnc3ccccc32)(CO)CO[C@H]1B(O)O: 4.1
- Cc1ccc(C#C[C@@H]2CC[C@H](C(N)=O)C[C@H]2B(O)O)c(/C=N/O)c1: 0.0